**Proton affinities of C=CCC(C)C(=O)O (calculated, isolated molecules, 298.15 K, from a machine-learned potential, ±1.9 kJ/mol)**

| ion formed | atom | proton affinity (kJ/mol) |
| --- | --- | --- |
| C=CCC(C)C(O)=[OH+] | O | 838 |